# Effects of one substituent, computed (gas phase, 298.15 K, ±0.02 eV)

## Bond dissociation enthalpy

substituent	molecule	product	bond dissociation enthalpy (eV)
isopropyl	CC(C)CCCCC(C)(C)C	CC(C)C[CH]CCC(C)(C)C + [H]	4.274
H	CCCCC(C)(C)C	C[CH]CCC(C)(C)C + [H]	4.282
methylsulfonyl	CC(C)(C)CCCCS(C)(=O)=O	CC(C)(C)CC[CH]CS(C)(=O)=O + [H]	4.216
bromo	CC(C)(C)CCCCBr	CC(C)(C)CC[CH]CBr + [H]	4.159
chloro	CC(C)(C)CCCCCl	CC(C)(C)CC[CH]CCl + [H]	4.248
amino	CC(C)(C)CCCCN	CC(C)(C)CC[CH]CN + [H]	4.300
methoxycarbonyl	COC(=O)CCCCC(C)(C)C	COC(=O)C[CH]CCC(C)(C)C + [H]	4.334
methyl	CCCCCC(C)(C)C	CC[CH]CCC(C)(C)C + [H]	4.291
ethyl	CCCCCCC(C)(C)C	CCC[CH]CCC(C)(C)C + [H]	4.290
cyano	CC(C)(C)CCCCC#N	CC(C)(C)CC[CH]CC#N + [H]	4.340
acetoxy	CC(=O)OCCCCC(C)(C)C	CC(=O)OC[CH]CCC(C)(C)C + [H]	4.312
nitro	CC(C)(C)CCCC[N+](=O)[O-]	CC(C)(C)CC[CH]C[N+](=O)[O-] + [H]	4.315

substituent	molecule	product	bond dissociation enthalpy (eV)
2-thienyl	NC(=O)C(C=O)Cc1cccs1	NC(=O)C([CH]c1cccs1)C=O + [H]	3.717
vinyl	C=CCC(C=O)C(N)=O	C=C[CH]C(C=O)C(N)=O + [H]	3.730
fluoromethyl	NC(=O)C(C=O)CCF	NC(=O)C([CH]CF)C=O + [H]	4.372
silyl	NC(=O)C(C=O)C[SiH3]	NC(=O)C([CH][SiH3])C=O + [H]	4.261
2-hydroxyethyl	NC(=O)C(C=O)CCCO	NC(=O)C([CH]CCO)C=O + [H]	4.144
H	CC(C=O)C(N)=O	[CH2]C(C=O)C(N)=O + [H]	4.434

## Deprotonation enthalpy

substituent	molecule	product	deprotonation enthalpy (eV)
methoxycarbonyl	COC(=O)CSCC(=O)O	COC(=O)[CH-]SCC(=O)O	14.708
carbamoyl	NC(=O)CSCC(=O)O	NC(=O)[CH-]SCC(=O)O	14.840
acetyl	CC(=O)CSCC(=O)O	CC(=O)[CH-]SCC(=O)O	14.411
methylsulfonyl	CS(=O)(=O)CSCC(=O)O	CS(=O)(=O)[CH-]SCC(=O)O	14.870
nitro	O=C(O)CSC[N+](=O)[O-]	O=C(O)CS[CH-][N+](=O)[O-]	14.360
carboxy	O=C(O)CSCC(=O)O	O=C(O)[CH-]SCC(=O)O	14.567
formyl	O=CCSCC(=O)O	O=C[CH-]SCC(=O)O	14.812
cyano	N#CCSCC(=O)O	N#C[CH-]SCC(=O)O	15.006